Computed reaction thermochemistry (gas phase, 298.15 K, ±0.6 kcal/mol)

reaction                                                                               reaction enthalpy (kcal/mol)  Gibbs energy of reaction (kcal/mol)  log10 K
OCc1nccc(O)n1 + C (methane) ⇌ CO (methanol) + Cc1nccc(O)n1                             6.4                           3.7                                  -2.7
OCc1nccc(O)n1 + ClCl (chlorine) ⇌ OCc1nc(O)cc(Cl)n1 + Cl (hydrogen chloride)           -29.9                         -29.5                                21.7
OCc1nccc(O)n1 + O[N+](=O)[O-] (nitric acid) ⇌ O=[N+]([O-])c1cc(O)nc(CO)n1 + O (water)  -25.7                         -24.5                                17.9
OCc1nccc(O)n1 + ClCl (chlorine) ⇌ Oc1ccnc(C(O)Cl)n1 + Cl (hydrogen chloride)           -32.0                         -31.1                                22.8